Isomers (computed, isolated molecules, 298.15 K):

**C8H15FOS (±2 kJ/mol)**

isomer: ΔH relative to the lowest isomer listed (kJ/mol)
OCCCS[C@@H]1CC[C@H](F)C1: 44
CC(C)(C)CC(=S)OCCF: 59
CC(C)(C)COC(=S)CCF: 51
CC(C)(C)CC(=O)SCCF: 0

**C14H15N (±3 kJ/mol)**

CC(C)c1ncccc1-c1ccccc1: 0
Cc1cccc(NCc2ccccc2)c1: 16
c1ccc(CCNc2ccccc2)cc1: 19
CCNc1cccc(-c2ccccc2)c1: 7

**C8H10O2 (±1.9 kJ/mol)**

c1coc([C@@H]2CCCO2)c1: 0
C#C[C@@H]1CC[C@H]1CC(=O)O: 70
O=C(O)CC=C=CC1CC1: 85
C=CCC(=O)C(=O)C1CC1: 64
C=C(C)CC(=C=O)C(C)=O: 4
COC(=O)CC#CC1CC1: 130
CC(=O)CC1=C[C@@H](C=O)C1: 64
C#CCCC(=O)OCC=C: 105

**C7H11N (±0.8 kJ/mol)**

CC(C)(C)/C=C/C#N: 0
CC(C)(C)/C=C\C#N: 8

**C6H14N4O (±2 kJ/mol)**

NCN1CCN(C(N)=O)CC1: 0
CC(=O)NN1CCN(N)CC1: 189
CC(=O)N[C@@]1(NN)CCCN1: 67

**C11H13N7S (±1.2 kJ/mol)**

N[C@@H](N[C@@]12CCC[C@@H]1c1cncnc12)c1nnns1: 0
N[C@@H](N[C@]12CCC[C@H]1c1cncnc12)c1nnns1: 3

**C21H32 (±1.3 kJ/mol)**

C#C[C@@H]1[C@@]2(C)C[C@@H](C(C)(C)C)CCCC[C@@H]2C[C@]1(C)C#C: 0
C#C[C@@H]1[C@@]2(C)C[C@H](C(C)(C)C)CCCC[C@H]2C[C@@]1(C)C#C: 2
C#C[C@@H]1[C@@]2(C)C[C@@H](C(C)(C)C)CCCC[C@@H]2C[C@@]1(C)C#C: 1
C#C[C@@H]1[C@@]2(C)C[C@@H](C(C)(C)C)CCCC[C@H]2C[C@@]1(C)C#C: 8

**C11H13NO (±1 kJ/mol)**

C=CC/C(O)=C\c1ccc(N)cc1: 7
C=CC/C(O)=C/c1ccc(N)cc1: 0